# Weakest bonds (calculated, gas phase, 298.15 K, from a machine-learned potential, ±2 kJ/mol)

molecule,weakest bond,bond dissociation enthalpy (kJ/mol)
COC(=O)CC=COO,O-O,81.8